Enthalpies of isomers, computed (isolated molecules, 298.15 K)

C9H8O3 (±0.02 eV)

isomer: ΔH relative to the lowest isomer listed (eV)
- O=Cc1cccc(CC(=O)O)c1: 0.000
- O=CCc1cccc(C(=O)O)c1: 0.047
- CC(=O)Oc1cccc(C=O)c1: 0.391
- COC(=O)c1ccc(C=O)cc1: 0.392
- COC(=O)c1ccccc1C=O: 0.552
- OCc1cc2ccc(O)cc2o1: 0.895
- OCc1ccc2cc(O)oc2c1: 0.896
- O=C(O)/C=C/C=C/c1ccco1: 1.248
- O=C1OC[C@H]1Oc1ccccc1: 1.439
- C=C/C=C(\O)C(=O)c1ccco1: 2.009
- CC(=O)OCC#Cc1ccco1: 2.608
- C#CC(=O)/C(=C/C=C)OC(C)=O: 3.188

C14H13NS (±0.011 eV)

- C=CC(C=C)S/C=C/c1ccc(C#N)cc1: 0.000
- C=CC(C=C)S/C=C\c1ccc(C#N)cc1: 0.017

C6H9NO2 (±0.018 eV)

- C=C[C@H]1O[C@H]1NC(C)=O: 0.000
- O=C(O)[C@H]1N[C@@H]1C1CC1: 0.070
- C=C[C@H]1N[C@@H]1C(=O)OC: 0.212
- N#CC[C@H]1O[C@@H]1CCO: 0.306

C10H11BrO3 (±0.03 eV)

- CC(=O)O[C@H](CBr)Oc1ccccc1: 0.000
- CC(=O)O[C@H](Br)COc1ccccc1: 0.225
- O=C(CBr)C[C@H](O)Oc1ccccc1: 0.394
- COc1ccc(CC(=O)[C@H](O)Br)cc1: 0.584